Effects of one substituent, calculated (gas phase, 298.15 K, ±0.6 kcal/mol)

**Bond dissociation enthalpy**

substituent: molecule | product | bond dissociation enthalpy (kcal/mol)
- aminomethyl: NCCCCCC(N)=O | [CH2]CCCN + [CH2]C(N)=O | 87.6
- carboxy: NC(=O)CCCCC(=O)O | [CH2]C(N)=O + [CH2]CCC(=O)O | 87.1
- fluoro: NC(=O)CCCCF | [CH2]C(N)=O + [CH2]CCF | 87.0
- carbamoyl: NC(=O)CCCCC(N)=O | [CH2]C(N)=O + [CH2]CCC(N)=O | 89.4
- cyclopropyl: NC(=O)CCCCC1CC1 | [CH2]C(N)=O + [CH2]CCC1CC1 | 86.4
- bromo: NC(=O)CCCCBr | [CH2]C(N)=O + [CH2]CCBr | 87.1
- methylsulfonyl: CS(=O)(=O)CCCCC(N)=O | [CH2]CCS(C)(=O)=O + [CH2]C(N)=O | 88.1
- cyano: N#CCCCCC(N)=O | [CH2]CCC#N + [CH2]C(N)=O | 88.1

substituent: molecule | product | bond dissociation enthalpy (kcal/mol)
- formyl: O=CCC#CCCc1ccccc1 | O=CCC#C[CH]Cc1ccccc1 + [H] | 88.8
- fluoro: FCC#CCCc1ccccc1 | FCC#C[CH]Cc1ccccc1 + [H] | 89.4
- methoxy: COCC#CCCc1ccccc1 | COCC#C[CH]Cc1ccccc1 + [H] | 89.7
- chloro: ClCC#CCCc1ccccc1 | ClCC#C[CH]Cc1ccccc1 + [H] | 89.9
- hydroxy: OCC#CCCc1ccccc1 | OCC#C[CH]Cc1ccccc1 + [H] | 88.6
- carbamoyl: NC(=O)CC#CCCc1ccccc1 | NC(=O)CC#C[CH]Cc1ccccc1 + [H] | 88.5
- acetyl: CC(=O)CC#CCCc1ccccc1 | CC(=O)CC#C[CH]Cc1ccccc1 + [H] | 88.9
- cyclopropyl: C(#CCC1CC1)CCc1ccccc1 | C(#CCC1CC1)[CH]Cc1ccccc1 + [H] | 88.4

**Deprotonation enthalpy**

substituent: molecule | product | deprotonation enthalpy (kcal/mol)
- ethyl: CCc1cccc(NCOC(C)=O)c1 | CCc1cccc([N-]COC(C)=O)c1 | 357.8
- methylthio: CSc1cccc(NCOC(C)=O)c1 | CSc1cccc([N-]COC(C)=O)c1 | 355.0
- ethynyl: C#Cc1cccc(NCOC(C)=O)c1 | C#Cc1cccc([N-]COC(C)=O)c1 | 353.9
- chloro: CC(=O)OCNc1cccc(Cl)c1 | CC(=O)OC[N-]c1cccc(Cl)c1 | 352.0
- hydroxymethyl: CC(=O)OCNc1cccc(CO)c1 | CC(=O)OC[N-]c1cccc(CO)c1 | 354.2
- isopropyl: CC(=O)OCNc1cccc(C(C)C)c1 | CC(=O)OC[N-]c1cccc(C(C)C)c1 | 357.7
- methoxycarbonyl: COC(=O)c1cccc(NCOC(C)=O)c1 | COC(=O)c1cccc([N-]COC(C)=O)c1 | 353.2
- acetoxy: CC(=O)OCNc1cccc(OC(C)=O)c1 | CC(=O)OC[N-]c1cccc(OC(C)=O)c1 | 352.5